Calculated positions (Å), a relaxed molecule. Atoms in the order of the SMILES, hydrogens last

COC[C@H]1C[C@@H]1C(F)(F)F

atom x y z
C1 -0.837 -2.854 0.386
O2 -0.196 -1.601 0.312
C3 -1.117 -0.540 0.412
C4 -0.379 0.766 0.330
C5 0.975 0.920 0.954
C6 0.833 0.871 -0.543
C7 1.054 2.108 -1.335
F8 0.413 2.063 -2.513
F9 0.623 3.207 -0.698
F10 2.351 2.299 -1.610
H11 -0.072 -3.616 0.270
H12 -1.578 -2.963 -0.411
H13 -1.335 -2.985 1.350
H14 -1.854 -0.607 -0.397
H15 -1.658 -0.601 1.364
H16 -1.018 1.638 0.360
H17 1.213 1.872 1.402
H18 1.413 0.049 1.413
H19 1.168 -0.025 -1.043

Bonds of each atom but hydrogen, with their lengths:
C1: O2 1.409, H11 1.086, H12 1.094, H13 1.093
O2: C1 1.409, C3 1.409
C3: O2 1.409, C4 1.502, H14 1.096, H15 1.097
C4: C3 1.502, C5 1.499, C6 1.497, H16 1.081
C5: C4 1.499, C6 1.505, H17 1.079, H18 1.078
C6: C4 1.497, C5 1.505, C7 1.485, H19 1.079
C7: C6 1.485, F8 1.342, F9 1.341, F10 1.340
F8: C7 1.342
F9: C7 1.341
F10: C7 1.340